Electron affinities of radicals (computed, gas phase, 298.15 K, machine-learned potential, ±2 kJ/mol):

| radical | anion | electron affinity (kJ/mol) |
| --- | --- | --- |
| CSN1CCC[CH]C1=O | CSN1CCC[CH-]C1=O | 156 |
| CSN1CCC(Cc2ccccc2)[CH]C1=O | CSN1CCC(Cc2ccccc2)[CH-]C1=O | 173 |
| CSN1CCC(N(C)C)[CH]C1=O | CSN1CCC(N(C)C)[CH-]C1=O | 181 |
| CSN1CCC(c2ccccc2)[CH]C1=O | CSN1CCC(c2ccccc2)[CH-]C1=O | 181 |
| CSN1CCC(O)[CH]C1=O | CSN1CCC(O)[CH-]C1=O | 205 |
| CSN1CC[C](S(C)(=O)=O)CC1=O | CSN1CC[C-](S(C)(=O)=O)CC1=O | 222 |
| CSN1CCC(S(C)(=O)=O)[CH]C1=O | CSN1CCC(S(C)(=O)=O)[CH-]C1=O | 237 |
| CSN1CCC([O])CC1=O | CSN1CCC([O-])CC1=O | 250 |
| [CH2]S(=O)(=O)C1CCN(SC)C(=O)C1 | [CH2-]S(=O)(=O)C1CCN(SC)C(=O)C1 | 255 |